## Reaction energies (computed, gas phase, 298.15 K, ±0.7 kcal/mol)

| reaction | type | ΔH (kcal/mol) | ΔG (kcal/mol) |
| --- | --- | --- | --- |
| CN(C)c1cscc1Cl + ClCl -> CN(C)c1csc(Cl)c1Cl + Cl | chlorination of the aromatic ring | -24.9 | -24.5 |
| CC(=O)C1CC(N)CCC1=O + CN -> CN=C(C)C1CC(N)CCC1=O + O | imine formation with methylamine | -0.9 | 0.5 |
| CCN(O)C1CCCC(B(O)O)C1(Br)C(C)(C)C + Cl -> CCN(O)C1CCCC(B(O)O)C1(Cl)C(C)(C)C + Br | exchange of bromine for chlorine | 4.5 | 4.4 |